# Isomers (calculated, isolated molecules, 298.15 K)

## C14H20F3N3OS2 (±1 kcal/mol)

isomer: enthalpy above the lowest of these (kcal/mol)
- C[C@@H]1CCCC[C@@H]2C[C@@H](SC(F)(F)F)CS[C@@]21Nc1nnco1: 0.0
- C#C[C@@]1(NC(=O)[C@@H]2C[C@@H](C)N[C@@H](S)S2)C[C@H](C(F)(F)F)CCN1: 4.9

## C9H17NO2S (±0.2 kcal/mol)

- NS(=O)(=O)[C@@H]1CCC[C@H]2CCC[C@@H]21: 3.3
- NS(=O)(=O)[C@@H]1CCC[C@H]2CCC[C@H]21: 1.7
- NS(=O)(=O)[C@@H]1CCC[C@@H]2CCC[C@H]21: 0.0
- NS(=O)(=O)[C@@H]1CCC[C@@H]2CCC[C@@H]21: 0.7